# Interaction energies of CSC and c1cnc[nH]1, S···H (calculated, gas phase, molecules kept rigid in the shapes that they have in contact, zero with the same shapes far apart, ±0.4 kJ/mol)

distance (Å),interaction energy (kJ/mol)
2.04,-10.9
2.24,-22.6
2.44,-25.2
2.64,-23.8
2.84,-20.8
3.14,-15.9
3.44,-11.8
3.94,-7.1
4.44,-4.5
5.44,-2.0
6.44,-1.0
8.44,-0.3